Electron affinities of radicals, computed (gas phase, 298.15 K, machine-learned potential, ±2 kJ/mol)

radical	anion	electron affinity (kJ/mol)
CCN(CCO)C([O])=O	CCN(CCO)C(=O)[O-]	363